Electron affinities of radicals (calculated, gas phase, 298.15 K, ±2 kJ/mol):

radical,anion,electron affinity (kJ/mol)
[NH]c1cccc(CCl)c1,[NH-]c1cccc(CCl)c1,181.1
O=C([C]1CCCCC1)n1cncn1,O=C([C-]1CCCCC1)n1cncn1,218.8